Conformers (calculated, gas phase, atoms numbered as in the SMILES, hydrogens last, ±0.1 kcal/mol)

CNc1cc([C@H](O)N2CCC[C@@H]3CCSC[C@H]32)ccc1C(=O)OC

conformer: shape, energy above the lowest (kcal/mol)
1: C1-N2-C3-C4 0°; C4-C5-C6-O7 85°; C5-C6-O7-H31 -41°; C5-C6-N8-C9 152°; C19-C20-C21-O22 -179°; C6 on N8 axial; C13 on C12 equatorial; C16 on C17 equatorial; C11 on C12 equatorial; N8 on C17 equatorial; hydrogen bond N2-H···O22 1.88 Å, 0.00
2: C1-N2-C3-C4 3°; C4-C5-C6-O7 -12°; C5-C6-O7-H31 86°; C5-C6-N8-C9 -158°; C19-C20-C21-O22 180°; hydrogen bond N2-H···O22 1.88 Å, 2.47
3: C1-N2-C3-C4 2°; C4-C5-C6-O7 160°; C5-C6-O7-H31 -48°; C5-C6-N8-C9 68°; C19-C20-C21-O22 -178°; hydrogen bond N2-H···O22 1.89 Å, 3.60
4: C1-N2-C3-C4 -144°; C4-C5-C6-O7 -16°; C5-C6-O7-H31 168°; C5-C6-N8-C9 -151°; C19-C20-C21-O22 -145°; C6 on N8 equatorial; C13 on C12 equatorial; C16 on C17 equatorial; C11 on C12 equatorial; N8 on C17 equatorial, 4.93
5: C1-N2-C3-C4 4°; C4-C5-C6-O7 12°; C5-C6-O7-H31 62°; C5-C6-N8-C9 58°; C19-C20-C21-O22 1°, 5.42

CNc1cc(C)c(O)cc1C(=O)O

1: C1-N2-C3-C4 -5°; C5-C7-O8-H22 -179°; C9-C10-C11-O12 179°; C10-C11-O13-H24 180°; hydrogen bond N2-H···O12 1.90 Å, 0.00
2: C1-N2-C3-C4 -6°; C5-C7-O8-H22 1°; C9-C10-C11-O12 179°; C10-C11-O13-H24 180°; hydrogen bond N2-H···O12 1.90 Å, 0.94
3: C1-N2-C3-C4 -12°; C5-C7-O8-H22 180°; C9-C10-C11-O12 -3°; C10-C11-O13-H24 -180°, 3.13
4: C1-N2-C3-C4 -84°; C5-C7-O8-H22 -180°; C9-C10-C11-O12 9°; C10-C11-O13-H24 -2°, 4.28
5: C1-N2-C3-C4 13°; C5-C7-O8-H22 1°; C9-C10-C11-O12 5°; C10-C11-O13-H24 180°, 4.43

CNc1cc(C)c(OC(=O)c2cc(N)cc(CCO)c2)cn1

1: C1-N2-C3-C4 167°; C5-C7-O8-C9 77°; C7-O8-C9-O10 -1°; O8-C9-C11-C12 -178°; C12-C13-N14-H32 25°, 0.00
2: C1-N2-C3-C4 17°; C5-C7-O8-C9 77°; C7-O8-C9-O10 0°; O8-C9-C11-C12 2°; C12-C13-N14-H32 25°, 0.01
3: C1-N2-C3-C4 168°; C5-C7-O8-C9 -76°; C7-O8-C9-O10 1°; O8-C9-C11-C12 0°; C12-C13-N14-H32 -26°, 0.44
4: C1-N2-C3-C4 -166°; C5-C7-O8-C9 77°; C7-O8-C9-O10 -1°; O8-C9-C11-C12 -2°; C12-C13-N14-H32 26°, 1.35
5: C1-N2-C3-C4 -167°; C5-C7-O8-C9 -76°; C7-O8-C9-O10 1°; O8-C9-C11-C12 -177°; C12-C13-N14-H32 -25°, 1.90

CNc1cc(C)cc2cccc(S(N)(=O)=O)c12

1: C1-N2-C3-C4 -8°; C11-C12-S13-N14 -122°; C12-S13-N14-H30 70°; hydrogen bond N2-H···O15 1.87 Å, 0.00
2: C1-N2-C3-C4 -7°; C11-C12-S13-N14 -120°; C12-S13-N14-H30 -81°; hydrogen bond N2-H···O16 1.87 Å, 1.74